Calculated conformers (gas phase, atoms numbered as in the SMILES, hydrogens last, from a machine-learned potential, ±0.4 kJ/mol)

O=C(O)OCCF

conformer: shape, ΔE (kJ/mol)
1: O1-C2-O3-H8 0°; O1-C2-O4-C5 0°; C2-O4-C5-C6 -80°; O4-C5-C6-F7 -67°, 0.00
2: O1-C2-O3-H8 0°; O1-C2-O4-C5 0°; C2-O4-C5-C6 176°; O4-C5-C6-F7 -70°, 1.06
3: O1-C2-O3-H8 0°; O1-C2-O4-C5 0°; C2-O4-C5-C6 83°; O4-C5-C6-F7 174°, 3.87
4: O1-C2-O3-H8 180°; O1-C2-O4-C5 -1°; C2-O4-C5-C6 -80°; O4-C5-C6-F7 -67°, 4.01
5: O1-C2-O3-H8 0°; O1-C2-O4-C5 0°; C2-O4-C5-C6 179°; O4-C5-C6-F7 180°, 4.26

C[Si](C)(C)CCO[C@H]1CN[C@H](F)S1

1: C1-Si2-C5-C6 -65°; Si2-C5-C6-O7 -70°; C5-C6-O7-C8 171°; C6-O7-C8-C9 175°, 0.00
2: C1-Si2-C5-C6 -81°; Si2-C5-C6-O7 53°; C5-C6-O7-C8 179°; C6-O7-C8-C9 175°, 1.36
3: C1-Si2-C5-C6 179°; Si2-C5-C6-O7 -180°; C5-C6-O7-C8 179°; C6-O7-C8-C9 177°, 2.15
4: C1-Si2-C5-C6 56°; Si2-C5-C6-O7 177°; C5-C6-O7-C8 180°; C6-O7-C8-C9 176°, 2.24
5: C1-Si2-C5-C6 175°; Si2-C5-C6-O7 178°; C5-C6-O7-C8 -179°; C6-O7-C8-C9 175°, 7.98

C[Si](C)(C)CCO[C@H]1CN[C@@H](F)S1

1: C1-Si2-C5-C6 -46°; Si2-C5-C6-O7 -60°; C5-C6-O7-C8 177°; C6-O7-C8-C9 174°, 0.00
2: C1-Si2-C5-C6 -161°; Si2-C5-C6-O7 -57°; C5-C6-O7-C8 179°; C6-O7-C8-C9 172°, 0.13
3: C1-Si2-C5-C6 159°; Si2-C5-C6-O7 54°; C5-C6-O7-C8 -179°; C6-O7-C8-C9 173°, 2.78
4: C1-Si2-C5-C6 57°; Si2-C5-C6-O7 179°; C5-C6-O7-C8 -178°; C6-O7-C8-C9 174°, 3.84
5: C1-Si2-C5-C6 57°; Si2-C5-C6-O7 177°; C5-C6-O7-C8 179°; C6-O7-C8-C9 177°, 3.87